# Heats of reaction, computed (gas phase, 298.15 K, ±3 kJ/mol)

reaction	reaction enthalpy (kJ/mol)	Gibbs energy of reaction (kJ/mol)
CN(Cc1ccco1)C(=O)C(Cl)c1ccc(Cl)cc1 + Cl -> CN(Cc1ccco1)C(=O)Cc1ccc(Cl)cc1 + ClCl	104	103
CC(=O)N(C)Cc1ccco1 + Cc1ccc(Cl)cc1 -> CN(Cc1ccco1)C(=O)Cc1ccc(Cl)cc1 + C	-14	5
CC(C)CC(=O)N(C)Cc1cccs1 -> CN(Cc1cccs1)C(=O)CC1CC1 + [H][H]	161	128
CN(Cc1cccs1)C(=O)C(Cl)C1CC1 + Cl -> CN(Cc1cccs1)C(=O)CC1CC1 + ClCl	118	114
CNCc1cccs1 + O=C(O)CC1CO1 -> CN(Cc1cccs1)C(=O)CC1CO1 + O	-27	-18
CN(Cc1cc([N+](=O)[O-])cs1)C(=O)CC1CO1 + O -> CN(Cc1cccs1)C(=O)CC1CO1 + O[N+](=O)[O-]	123	113
CC(=O)N(C)Cc1cccs1 + COC(F)(F)F -> CN(Cc1cccs1)C(=O)COC(F)(F)F + C	0	14
CN(C)C(=O)COC(F)(F)F + Cc1cccs1 -> CN(Cc1cccs1)C(=O)COC(F)(F)F + C	-17	-1
COC(=O)CC(=O)N(C)CCl + Br -> COC(=O)CC(=O)N(C)CBr + Cl	-10	-9
CN(CBr)C(=O)CC(=O)O + CO -> COC(=O)CC(=O)N(C)CBr + O	-20	-16
COC(=O)CC(=O)N(C)CC(N)=O -> COC(=O)CC(=O)N(C)CC#N + O	98	48
CN(CC#N)C(=O)CC(=O)OCCl + Cl -> COC(=O)CC(=O)N(C)CC#N + ClCl	116	111